## Computed electron affinities of radicals (isolated molecules, 298.15 K, ±0.02 eV)

radical	anion	electron affinity (eV)
[CH2]S(=O)(=O)c1ccc(N(C)C)nc1	[CH2-]S(=O)(=O)c1ccc(N(C)C)nc1	2.291
[CH2]S(=O)(=O)c1ccc(N(C)C)cn1	[CH2-]S(=O)(=O)c1ccc(N(C)C)cn1	2.200